Computed conformers (gas phase, atoms numbered as in the SMILES, hydrogens last, ±0.1 kcal/mol):

O[C@H](c1ccc2ccccc2c1)[C@@H]1CCC[C@H]2[C@H]1C[C@@H]1CS[C@@H]12

conformer: shape | relative energy (kcal/mol)
1: H24-O1-C2-C3 -57°; O1-C2-C3-C4 -32°; O1-C2-C13-C14 62°; C2 on C13 equatorial; C23 on C17 equatorial; C19 on C18 equatorial | 0.00
2: H24-O1-C2-C3 -46°; O1-C2-C3-C4 -60°; O1-C2-C13-C14 -55°; C2 on C13 equatorial; C23 on C17 equatorial; C19 on C18 equatorial | 0.12
3: H24-O1-C2-C3 -57°; O1-C2-C3-C4 -40°; O1-C2-C13-C14 -171°; C2 on C13 equatorial; C23 on C17 equatorial; C19 on C18 equatorial | 0.37
4: H24-O1-C2-C3 -56°; O1-C2-C3-C4 -39°; O1-C2-C13-C14 -170°; C2 on C13 equatorial; C23 on C17 equatorial; C19 on C18 equatorial | 0.41
5: H24-O1-C2-C3 -44°; O1-C2-C3-C4 121°; O1-C2-C13-C14 -55°; C2 on C13 equatorial; C23 on C17 equatorial; C19 on C18 equatorial | 0.78

O[C@H](c1ccc2ccccc2c1)[C@@H]1CCC[C@@H]2[C@H]1C[C@H]1CS[C@H]12

1: H24-O1-C2-C3 -51°; O1-C2-C3-C4 -52°; O1-C2-C13-C14 -55°; C2 on C13 axial; C23 on C17 equatorial; C19 on C18 axial | 0.00
2: H24-O1-C2-C3 -49°; O1-C2-C3-C4 140°; O1-C2-C13-C14 -55°; C2 on C13 axial; C23 on C17 equatorial; C19 on C18 axial | 0.49
3: H24-O1-C2-C3 -53°; O1-C2-C3-C4 -49°; O1-C2-C13-C14 -60° | 2.42
4: H24-O1-C2-C3 -61°; O1-C2-C3-C4 163°; O1-C2-C13-C14 57°; C2 on C13 equatorial; C23 on C17 axial; C19 on C18 equatorial | 2.91